# Proton affinities of CC(=O)NC=CC=C=O (computed, isolated molecules, 298.15 K, machine-learned potential, ±0.5 kcal/mol)

ion formed           atom  proton affinity (kcal/mol)
CC(=[OH+])NC=CC=C=O  O     213.7
CC(=O)NC=CC=C=[OH+]  O     169.7